Computed dissociation curves of O=C=C/C=C/O and CS, H···S (gas phase, molecules kept rigid in the shapes that they have in contact, zero with the same shapes far apart, machine-learned potential, ±0.1 kcal/mol)

| distance (Å) | interaction energy (kcal/mol) |
| --- | --- |
| 2.01 | -2.9 |
| 2.21 | -5.6 |
| 2.41 | -6.2 |
| 2.61 | -5.8 |
| 2.81 | -5.1 |
| 3.11 | -3.9 |
| 3.41 | -3.0 |
| 3.91 | -1.8 |
| 4.41 | -1.1 |
| 5.41 | -0.5 |
| 6.41 | -0.2 |
| 8.41 | -0.1 |